Bonds broken and formed, calculated (gas phase, 298.15 K, bond dissociation enthalpies in kcal/mol, from a machine-learned potential, ±0.5 kcal/mol):

CCCOCC(N)=O + water (O) -> NC(=O)COCCCO + hydrogen ([H][H]): ΔH 19.9 kcal/mol
  broken: C-H in CCCOCC(N)=O 101.5, O-H in water (O) 118.6
  formed: C-O in NC(=O)COCCCO 96.1, H-H in hydrogen ([H][H]) 104.1

CCCOCC1CC1 + methane (C) -> butane (CCCC) + hydroxymethylcyclopropane (OCC1CC1): ΔH -4.2 kcal/mol
  broken: C-O in CCCOCC1CC1 85.5, C-H in methane (C) 104.7
  formed: C-C in butane (CCCC) 89.4, O-H in hydroxymethylcyclopropane (OCC1CC1) 105.0

CCCOCCC + chloromethane (CCl) -> propane (CCC) + CCCOCCl: ΔH -2.7 kcal/mol
  broken: C-C in CCCOCCC 86.2, C-Cl in chloromethane (CCl) 83.6
  formed: C-C in propane (CCC) 89.0, C-Cl in CCCOCCl 83.5